**Enthalpies of homolysis, computed (gas phase, 298.15 K, machine-learned potential, ±2 kJ/mol)**

**C=Cc1oc(CN)cc1[N+](=O)[O-]**

{"bond": "C-C", "radicals_formed": "[CH]=C + NCc1cc([N+](=O)[O-])[c]o1", "enthalpy_of_homolysis_kj_per_mol": 540.1}
{"bond": "C-H", "radicals_formed": "C=Cc1oc(CN)[c]c1[N+](=O)[O-] + [H]", "enthalpy_of_homolysis_kj_per_mol": 511.8}
{"bond": "C-H", "radicals_formed": "[CH]=Cc1oc(CN)cc1[N+](=O)[O-] + [H]", "enthalpy_of_homolysis_kj_per_mol": 471.3}
{"bond": "C-C", "radicals_formed": "C=Cc1o[c]cc1[N+](=O)[O-] + [CH2]N", "enthalpy_of_homolysis_kj_per_mol": 444.2}
{"bond": "C-H", "radicals_formed": "C=[C]c1oc(CN)cc1[N+](=O)[O-] + [H]", "enthalpy_of_homolysis_kj_per_mol": 430.5}
{"bond": "N-H", "radicals_formed": "C=Cc1oc(C[NH])cc1[N+](=O)[O-] + [H]", "enthalpy_of_homolysis_kj_per_mol": 423.3}
{"bond": "C-H", "radicals_formed": "C=Cc1oc([CH]N)cc1[N+](=O)[O-] + [H]", "enthalpy_of_homolysis_kj_per_mol": 331.1}
{"bond": "C-N", "radicals_formed": "C=Cc1[c]cc(CN)o1 + O=[N+][O-]", "enthalpy_of_homolysis_kj_per_mol": 326.5}
{"bond": "C-N", "radicals_formed": "[CH2]c1cc([N+](=O)[O-])c(C=C)o1 + [NH2]", "enthalpy_of_homolysis_kj_per_mol": 291.6}

**C=Cc1oc(N)cc1O**

{"bond": "C-C", "radicals_formed": "[CH]=C + Nc1cc(O)[c]o1", "enthalpy_of_homolysis_kj_per_mol": 500.5}
{"bond": "C-O", "radicals_formed": "C=Cc1[c]cc(N)o1 + [OH]", "enthalpy_of_homolysis_kj_per_mol": 476.6}
{"bond": "C-H", "radicals_formed": "[CH]=Cc1oc(N)cc1O + [H]", "enthalpy_of_homolysis_kj_per_mol": 472.4}
{"bond": "C-N", "radicals_formed": "C=Cc1o[c]cc1O + [NH2]", "enthalpy_of_homolysis_kj_per_mol": 468.3}
{"bond": "C-H", "radicals_formed": "C=Cc1oc(N)[c]c1O + [H]", "enthalpy_of_homolysis_kj_per_mol": 462.6}
{"bond": "C-H", "radicals_formed": "C=[C]c1oc(N)cc1O + [H]", "enthalpy_of_homolysis_kj_per_mol": 424.9}
{"bond": "N-H", "radicals_formed": "C=Cc1oc([NH])cc1O + [H]", "enthalpy_of_homolysis_kj_per_mol": 305.3}
{"bond": "O-H", "radicals_formed": "C=Cc1oc(N)cc1[O] + [H]", "enthalpy_of_homolysis_kj_per_mol": 290.9}

**C=Cc1oc(OC(C)=O)cc1N**

{"bond": "C-C", "radicals_formed": "[CH]=C + CC(=O)Oc1cc(N)[c]o1", "enthalpy_of_homolysis_kj_per_mol": 514.1}
{"bond": "C-H", "radicals_formed": "C=Cc1oc(OC(C)=O)[c]c1N + [H]", "enthalpy_of_homolysis_kj_per_mol": 506.7}
{"bond": "C-H", "radicals_formed": "[CH]=Cc1oc(OC(C)=O)cc1N + [H]", "enthalpy_of_homolysis_kj_per_mol": 464.3}
{"bond": "C-N", "radicals_formed": "C=Cc1[c]cc(OC(C)=O)o1 + [NH2]", "enthalpy_of_homolysis_kj_per_mol": 452.3}
{"bond": "C-O", "radicals_formed": "C=Cc1o[c]cc1N + CC([O])=O", "enthalpy_of_homolysis_kj_per_mol": 445.3}
{"bond": "C-H", "radicals_formed": "C=[C]c1oc(OC(C)=O)cc1N + [H]", "enthalpy_of_homolysis_kj_per_mol": 427.7}
{"bond": "C-H", "radicals_formed": "[CH2]C(=O)Oc1cc(N)c(C=C)o1 + [H]", "enthalpy_of_homolysis_kj_per_mol": 409.3}
{"bond": "C-C", "radicals_formed": "C=Cc1oc(O[C]=O)cc1N + [CH3]", "enthalpy_of_homolysis_kj_per_mol": 399.7}
{"bond": "N-H", "radicals_formed": "C=Cc1oc(OC(C)=O)cc1[NH] + [H]", "enthalpy_of_homolysis_kj_per_mol": 342.1}
{"bond": "C-O", "radicals_formed": "C=Cc1oc([O])cc1N + C[C]=O", "enthalpy_of_homolysis_kj_per_mol": 195.9}

**C=Cc1oc(OC)cc1SC**

{"bond": "C-C", "radicals_formed": "[CH]=C + COc1cc(SC)[c]o1", "enthalpy_of_homolysis_kj_per_mol": 529.8}
{"bond": "C-H", "radicals_formed": "C=Cc1oc(OC)[c]c1SC + [H]", "enthalpy_of_homolysis_kj_per_mol": 507.6}
{"bond": "C-H", "radicals_formed": "[CH]=Cc1oc(OC)cc1SC + [H]", "enthalpy_of_homolysis_kj_per_mol": 472.2}
{"bond": "C-O", "radicals_formed": "C=Cc1o[c]cc1SC + C[O]", "enthalpy_of_homolysis_kj_per_mol": 457.1}
{"bond": "C-H", "radicals_formed": "C=[C]c1oc(OC)cc1SC + [H]", "enthalpy_of_homolysis_kj_per_mol": 433.6}
{"bond": "C-H", "radicals_formed": "[CH2]Oc1cc(SC)c(C=C)o1 + [H]", "enthalpy_of_homolysis_kj_per_mol": 415.1}
{"bond": "C-H", "radicals_formed": "[CH2]Sc1cc(OC)oc1C=C + [H]", "enthalpy_of_homolysis_kj_per_mol": 394.7}
{"bond": "C-S", "radicals_formed": "C=Cc1[c]cc(OC)o1 + C[S]", "enthalpy_of_homolysis_kj_per_mol": 390.3}
{"bond": "C-S", "radicals_formed": "C=Cc1oc(OC)cc1[S] + [CH3]", "enthalpy_of_homolysis_kj_per_mol": 251.3}
{"bond": "C-O", "radicals_formed": "C=Cc1oc([O])cc1SC + [CH3]", "enthalpy_of_homolysis_kj_per_mol": 166.3}

**CC(=O)Nc1cc(Br)oc1Br**

{"bond": "C-H", "radicals_formed": "CC(=O)Nc1[c]c(Br)oc1Br + [H]", "enthalpy_of_homolysis_kj_per_mol": 509.0}
{"bond": "C-N", "radicals_formed": "CC([NH])=O + Brc1[c]cc(Br)o1", "enthalpy_of_homolysis_kj_per_mol": 488.5}
{"bond": "C-H", "radicals_formed": "[CH2]C(=O)Nc1cc(Br)oc1Br + [H]", "enthalpy_of_homolysis_kj_per_mol": 410.2}
{"bond": "N-H", "radicals_formed": "CC(=O)[N]c1cc(Br)oc1Br + [H]", "enthalpy_of_homolysis_kj_per_mol": 388.7}
{"bond": "C-C", "radicals_formed": "[CH3] + O=[C]Nc1cc(Br)oc1Br", "enthalpy_of_homolysis_kj_per_mol": 375.2}
{"bond": "C-Br", "radicals_formed": "CC(=O)Nc1[c]oc(Br)c1 + [Br]", "enthalpy_of_homolysis_kj_per_mol": 366.3}
{"bond": "C-Br", "radicals_formed": "CC(=O)Nc1c[c]oc1Br + [Br]", "enthalpy_of_homolysis_kj_per_mol": 360.2}
{"bond": "C-N", "radicals_formed": "C[C]=O + [NH]c1cc(Br)oc1Br", "enthalpy_of_homolysis_kj_per_mol": 337.3}

**CC(=O)Nc1cc(Br)oc1C#N**

{"bond": "C-C", "radicals_formed": "CC(=O)Nc1[c]oc(Br)c1 + [C]#N", "enthalpy_of_homolysis_kj_per_mol": 590.7}
{"bond": "C-H", "radicals_formed": "CC(=O)Nc1[c]c(Br)oc1C#N + [H]", "enthalpy_of_homolysis_kj_per_mol": 510.6}
{"bond": "C-N", "radicals_formed": "CC([NH])=O + N#Cc1[c]cc(Br)o1", "enthalpy_of_homolysis_kj_per_mol": 493.6}
{"bond": "C-H", "radicals_formed": "[CH2]C(=O)Nc1cc(Br)oc1C#N + [H]", "enthalpy_of_homolysis_kj_per_mol": 410.3}
{"bond": "N-H", "radicals_formed": "CC(=O)[N]c1cc(Br)oc1C#N + [H]", "enthalpy_of_homolysis_kj_per_mol": 403.7}
{"bond": "C-C", "radicals_formed": "[CH3] + N#Cc1oc(Br)cc1N[C]=O", "enthalpy_of_homolysis_kj_per_mol": 379.1}
{"bond": "C-Br", "radicals_formed": "CC(=O)Nc1c[c]oc1C#N + [Br]", "enthalpy_of_homolysis_kj_per_mol": 358.8}
{"bond": "C-N", "radicals_formed": "C[C]=O + N#Cc1oc(Br)cc1[NH]", "enthalpy_of_homolysis_kj_per_mol": 347.4}

**CC(=O)Nc1cc(C(C)C)c(F)o1**

{"bond": "C-F", "radicals_formed": "CC(=O)Nc1cc(C(C)C)[c]o1 + [F]", "enthalpy_of_homolysis_kj_per_mol": 545.3}
{"bond": "C-H", "radicals_formed": "CC(=O)Nc1[c]c(C(C)C)c(F)o1 + [H]", "enthalpy_of_homolysis_kj_per_mol": 507.0}
{"bond": "C-N", "radicals_formed": "CC([NH])=O + CC(C)c1c[c]oc1F", "enthalpy_of_homolysis_kj_per_mol": 491.2}
{"bond": "C-C", "radicals_formed": "CC(=O)Nc1c[c]c(F)o1 + C[CH]C", "enthalpy_of_homolysis_kj_per_mol": 461.9}
{"bond": "C-H", "radicals_formed": "[CH2]C(C)c1cc(NC(C)=O)oc1F + [H]", "enthalpy_of_homolysis_kj_per_mol": 427.5}
{"bond": "C-H", "radicals_formed": "[CH2]C(=O)Nc1cc(C(C)C)c(F)o1 + [H]", "enthalpy_of_homolysis_kj_per_mol": 412.3}
{"bond": "C-C", "radicals_formed": "[CH3] + CC(C)c1cc(N[C]=O)oc1F", "enthalpy_of_homolysis_kj_per_mol": 374.7}
{"bond": "C-H", "radicals_formed": "C[C](C)c1cc(NC(C)=O)oc1F + [H]", "enthalpy_of_homolysis_kj_per_mol": 365.8}
{"bond": "N-H", "radicals_formed": "CC(=O)[N]c1cc(C(C)C)c(F)o1 + [H]", "enthalpy_of_homolysis_kj_per_mol": 347.1}
{"bond": "C-C", "radicals_formed": "C[CH]c1cc(NC(C)=O)oc1F + [CH3]", "enthalpy_of_homolysis_kj_per_mol": 325.8}
{"bond": "C-N", "radicals_formed": "C[C]=O + CC(C)c1cc([NH])oc1F", "enthalpy_of_homolysis_kj_per_mol": 289.6}

**CC(=O)Nc1cc(C(F)(F)F)c([N+](=O)[O-])o1**

{"bond": "C-H", "radicals_formed": "CC(=O)Nc1[c]c(C(F)(F)F)c([N+](=O)[O-])o1 + [H]", "enthalpy_of_homolysis_kj_per_mol": 515.5}
{"bond": "C-N", "radicals_formed": "CC([NH])=O + O=[N+]([O-])c1o[c]cc1C(F)(F)F", "enthalpy_of_homolysis_kj_per_mol": 503.6}
{"bond": "C-F", "radicals_formed": "CC(=O)Nc1cc([C](F)F)c([N+](=O)[O-])o1 + [F]", "enthalpy_of_homolysis_kj_per_mol": 488.7}
{"bond": "C-C", "radicals_formed": "CC(=O)Nc1c[c]c([N+](=O)[O-])o1 + F[C](F)F", "enthalpy_of_homolysis_kj_per_mol": 474.3}
{"bond": "C-H", "radicals_formed": "[CH2]C(=O)Nc1cc(C(F)(F)F)c([N+](=O)[O-])o1 + [H]", "enthalpy_of_homolysis_kj_per_mol": 409.6}
{"bond": "C-C", "radicals_formed": "[CH3] + O=[C]Nc1cc(C(F)(F)F)c([N+](=O)[O-])o1", "enthalpy_of_homolysis_kj_per_mol": 382.3}
{"bond": "N-H", "radicals_formed": "CC(=O)[N]c1cc(C(F)(F)F)c([N+](=O)[O-])o1 + [H]", "enthalpy_of_homolysis_kj_per_mol": 379.3}
{"bond": "C-N", "radicals_formed": "C[C]=O + [NH]c1cc(C(F)(F)F)c([N+](=O)[O-])o1", "enthalpy_of_homolysis_kj_per_mol": 311.4}
{"bond": "C-N", "radicals_formed": "CC(=O)Nc1cc(C(F)(F)F)[c]o1 + O=[N+][O-]", "enthalpy_of_homolysis_kj_per_mol": 306.5}